Spring of single atoms of C, H and S, C9H8S8, computed

Start (Å):
H (2.17, 0.03, 0.01); C (1.85, 1.31, 0.32); H (0.56, 2.00, 0.52); S (-0.70, 2.18, 0.91); S (-1.80, 1.11, 1.16); C (-2.15, -0.25, 1.47); H (-1.54, -1.44, 1.66); H (-0.43, -2.07, 2.11); S (0.95, -1.96, 2.31); S (1.93, -0.99, 2.57); C (2.19, 0.35, 2.96); S (1.58, 1.61, 3.12); H (0.23, 2.00, 3.64); H (-1.09, 1.86, 3.70); C (-2.02, 0.78, 4.18); C (-1.95, -0.44, 4.46); C (-1.39, -1.70, 4.72); C (-0.01, -2.22, 4.98); H (1.29, -1.69, 5.22); H (1.99, -0.65, 5.60); C (1.97, 0.73, 5.88); S (1.19, 1.74, 6.15); S (-0.01, 2.10, 6.46); S (-1.48, 1.52, 6.55); C (-2.17, 0.54, 6.99)

Relaxed: CH2S3, C4H2, CH2S, CHS2, CHS and CS
Energy released: 1672 kcal/mol, ±2%

Relaxed positions (Å):
H 2.29 0.91 0.35
C 1.54 1.28 -0.34
H 1.80 1.25 -1.39
S 0.13 1.86 0.16
S -2.72 -0.98 1.18
C -1.65 -1.17 0.06
H -1.53 -0.73 -0.92
H -0.02 -1.75 2.54
S 1.12 -1.78 1.84
S 2.41 -1.71 3.56
C 2.62 -0.20 4.13
S 1.92 1.20 3.58
H 1.14 0.74 2.55
H -2.32 2.54 3.25
C -2.03 1.62 3.67
C -1.68 0.56 4.16
C -1.26 -0.62 4.71
C -0.88 -1.65 5.21
H -0.55 -2.56 5.66
H 0.77 0.12 6.39
C 1.40 0.69 7.06
S 1.59 2.22 7.42
S 0.24 3.29 6.44
S -1.99 1.29 8.03
C -1.23 0.01 8.35

Heated to 2200 K, 1.5 ps at each temperature: C4H2, CH2S, CHS2, CHS, H2S and 2 other small pieces